Calculated positions (Å), relaxed molecules. Atoms in the order of the SMILES, hydrogens last

# CCCSCc1ccc(Cl)cc1

C1: at (0.483, 0.370, 3.274)
C2: at (0.709, -0.770, 2.290)
C3: at (-0.556, -1.093, 1.511)
S4: at (-0.391, -2.454, 0.337)
C5: at (0.707, -1.697, -0.897)
C6: at (0.171, -0.411, -1.454)
C7: at (-0.984, -0.400, -2.238)
C8: at (-1.498, 0.788, -2.735)
C9: at (-0.854, 1.984, -2.434)
Cl10: at (-1.496, 3.473, -3.043)
C11: at (0.291, 2.002, -1.654)
C12: at (0.797, 0.799, -1.170)
H13: at (1.389, 0.595, 3.833)
H14: at (-0.299, 0.116, 3.989)
H15: at (0.175, 1.277, 2.753)
H16: at (1.506, -0.499, 1.595)
H17: at (1.043, -1.668, 2.812)
H18: at (-1.348, -1.411, 2.191)
H19: at (-0.921, -0.213, 0.977)
H20: at (0.791, -2.455, -1.676)
H21: at (1.697, -1.546, -0.472)
H22: at (-1.492, -1.332, -2.448)
H23: at (-2.388, 0.798, -3.346)
H24: at (0.776, 2.940, -1.430)
H25: at (1.693, 0.809, -0.562)

Angles: C1–C2–C3 112°, C2–C3–S4 115°, C3–S4–C5 101°, S4–C5–C6 113°, C5–C6–C7 121°, C5–C6–C12 121°, C7–C6–C12 119°, C6–C7–C8 121°, C7–C8–C9 119°, C8–C9–Cl10 119°, C8–C9–C11 121°, Cl10–C9–C11 120°, C9–C11–C12 119°, C6–C12–C11 121°

# CC#CCC(=O)O/N=C\OC

C1: at (-0.497, 2.392, -4.683)
C2: at (-0.173, 1.910, -3.345)
C3: at (0.082, 1.498, -2.242)
C4: at (0.389, 1.004, -0.908)
C5: at (-0.475, -0.171, -0.493)
O6: at (-1.336, -0.696, -1.125)
O7: at (-0.076, -0.530, 0.766)
N8: at (-0.824, -1.618, 1.265)
C9: at (-0.402, -1.921, 2.428)
O10: at (0.592, -1.314, 3.081)
C11: at (0.861, -1.865, 4.370)
H12: at (-1.537, 2.708, -4.736)
H13: at (-0.343, 1.607, -5.421)
H14: at (0.131, 3.239, -4.952)
H15: at (0.260, 1.788, -0.161)
H16: at (1.430, 0.687, -0.840)
H17: at (-0.907, -2.748, 2.914)
H18: at (-0.005, -1.758, 5.022)
H19: at (1.693, -1.300, 4.773)
H20: at (1.138, -2.915, 4.288)

Angles: C1–C2–C3 179°, C2–C3–C4 180°, C3–C4–C5 113°, C4–C5–O6 127°, C4–C5–O7 107°, O6–C5–O7 126°, C5–O7–N8 112°, O7–N8–C9 109°, N8–C9–O10 126°, C9–O10–C11 114°